**Electron affinities of radicals, computed (gas phase, 298.15 K, from a machine-learned potential, ±0.02 eV)**

radical: anion; electron affinity (eV)
[CH2]C(=O)C1CC(C(C)(C)C)C(=O)O1: [CH2-]C(=O)C1CC(C(C)(C)C)C(=O)O1; 2.436
CC(=O)[C]1CC(C(C)(C)C)C(=O)O1: CC(=O)[C-]1CC(C(C)(C)C)C(=O)O1; 1.802
CC(=O)C1C[C](C(C)(C)C)C(=O)O1: CC(=O)C1C[C-](C(C)(C)C)C(=O)O1; 2.049